# Computed conformers (isolated molecules, atoms numbered as in the SMILES, hydrogens last, machine-learned potential, ±0.1 kcal/mol)

## CC(C)(C)[C@@]1(C(F)F)c2c(cccc2[N+](=O)[O-])C[C@@H](CCO)[C@@H]1Br

conformer  shape                                                                                                 energy above the lowest (kcal/mol)
1          C1-C2-C5-C6 -48°; C2-C5-C6-F7 -53°; C13-C14-N15-O16 -75°; C18-C19-C20-C21 73°; C19-C20-C21-O22 -62°   0.00
2          C1-C2-C5-C6 171°; C2-C5-C6-F7 53°; C13-C14-N15-O16 94°; C18-C19-C20-C21 -58°; C19-C20-C21-O22 79°     0.34
3          C1-C2-C5-C6 77°; C2-C5-C6-F7 -51°; C13-C14-N15-O16 105°; C18-C19-C20-C21 -56°; C19-C20-C21-O22 -167°  1.82
4          C1-C2-C5-C6 42°; C2-C5-C6-F7 -70°; C13-C14-N15-O16 108°; C18-C19-C20-C21 -61°; C19-C20-C21-O22 73°    2.24

## CC(C)(C)[C@@]1([C@H](O)C2CCCCC2)CCc2ncccc21

conformer  shape                                                                                          energy above the lowest (kcal/mol)
1          C1-C2-C5-C6 44°; C2-C5-C6-O7 -180°; C5-C6-O7-H32 56°; C5-C6-C8-C9 63°; C6 on C8 equatorial     0.00
2          C1-C2-C5-C6 76°; C2-C5-C6-O7 -50°; C5-C6-O7-H32 -177°; C5-C6-C8-C9 110°; C6 on C8 equatorial   0.33
3          C1-C2-C5-C6 -73°; C2-C5-C6-O7 -75°; C5-C6-O7-H32 178°; C5-C6-C8-C9 -160°; C6 on C8 equatorial  1.26
4          C1-C2-C5-C6 -77°; C2-C5-C6-O7 179°; C5-C6-O7-H32 -71°; C5-C6-C8-C9 65°; C6 on C8 equatorial    3.78
5          C1-C2-C5-C6 43°; C2-C5-C6-O7 53°; C5-C6-O7-H32 -82°; C5-C6-C8-C9 -101°; C6 on C8 equatorial    3.81

## CC(C)(C)[C@@]1([C@@H](S)NCC(N)=O)CO[C@@H]1O

conformer  shape                                                                                                                                                       energy above the lowest (kcal/mol)
1          C1-C2-C5-C6 74°; C2-C5-C6-S7 81°; C5-C6-S7-H27 85°; C5-C6-N8-C9 164°; C6-N8-C9-C10 -76°; hydrogen bond N11-H···O16 2.21 Å; hydrogen bond O16-H···N8 1.81 Å  0.00
2          C1-C2-C5-C6 -67°; C2-C5-C6-S7 144°; C5-C6-S7-H27 61°; C5-C6-N8-C9 165°; C6-N8-C9-C10 -163°; hydrogen bond N8-H···O16 2.06 Å                                 0.99
3          C1-C2-C5-C6 -65°; C2-C5-C6-S7 147°; C5-C6-S7-H27 56°; C5-C6-N8-C9 174°; C6-N8-C9-C10 -58°; hydrogen bond O16-H···N8 1.90 Å                                  2.00
4          C1-C2-C5-C6 -180°; C2-C5-C6-S7 151°; C5-C6-S7-H27 59°; C5-C6-N8-C9 171°; C6-N8-C9-C10 -71°; hydrogen bond N8-H···O16 2.09 Å                                 2.12

## CC(C)(C)[C@@]1([C@@H](S)NCC(N)=O)CO[C@H]1O

conformer  shape                                                                                        energy above the lowest (kcal/mol)
1          C1-C2-C5-C6 51°; C2-C5-C6-S7 152°; C5-C6-S7-H27 -78°; C5-C6-N8-C9 154°; C6-N8-C9-C10 -160°   0.00
2          C1-C2-C5-C6 174°; C2-C5-C6-S7 144°; C5-C6-S7-H27 -177°; C5-C6-N8-C9 152°; C6-N8-C9-C10 167°  0.26
3          C1-C2-C5-C6 -67°; C2-C5-C6-S7 140°; C5-C6-S7-H27 64°; C5-C6-N8-C9 160°; C6-N8-C9-C10 105°    0.31
4          C1-C2-C5-C6 -165°; C2-C5-C6-S7 163°; C5-C6-S7-H27 30°; C5-C6-N8-C9 177°; C6-N8-C9-C10 -84°   0.90
5          C1-C2-C5-C6 -175°; C2-C5-C6-S7 92°; C5-C6-S7-H27 96°; C5-C6-N8-C9 75°; C6-N8-C9-C10 82°      1.67

## CC(C)(C)[C@@]1([C@H](S)NCC(N)=O)CO[C@H]1O

conformer  shape                                                                                                                         energy above the lowest (kcal/mol)
1          C1-C2-C5-C6 79°; C2-C5-C6-S7 73°; C5-C6-S7-H27 139°; C5-C6-N8-C9 -164°; C6-N8-C9-C10 166°                                     0.00
2          C1-C2-C5-C6 177°; C2-C5-C6-S7 -92°; C5-C6-S7-H27 -78°; C5-C6-N8-C9 -169°; C6-N8-C9-C10 82°                                    0.88
3          C1-C2-C5-C6 179°; C2-C5-C6-S7 -101°; C5-C6-S7-H27 174°; C5-C6-N8-C9 82°; C6-N8-C9-C10 92°                                     1.05
4          C1-C2-C5-C6 -65°; C2-C5-C6-S7 -89°; C5-C6-S7-H27 -1°; C5-C6-N8-C9 -93°; C6-N8-C9-C10 165°                                     1.71
5          C1-C2-C5-C6 84°; C2-C5-C6-S7 -54°; C5-C6-S7-H27 -70°; C5-C6-N8-C9 -150°; C6-N8-C9-C10 -166°; hydrogen bond N8-H···O14 2.09 Å  2.36

## CC(C)(C)[C@@]1(C)[C@@H](Cl)CC[C@H]1NC[C@@H]1CC[C@H](C#N)CN1

conformer  shape                                                                                                                           energy above the lowest (kcal/mol)
1          C1-C2-C5-C6 -162°; C10-C11-N12-C13 -72°; C11-N12-C13-C14 -167°; N12-C13-C14-C15 -173°; C13 on C14 equatorial; C18 on C17 axial  0.00
2          C1-C2-C5-C6 162°; C10-C11-N12-C13 -65°; C11-N12-C13-C14 -164°; N12-C13-C14-C15 -174°; C13 on C14 equatorial; C18 on C17 axial   0.35
3          C1-C2-C5-C6 76°; C10-C11-N12-C13 -77°; C11-N12-C13-C14 166°; N12-C13-C14-C15 171°; C13 on C14 equatorial; C18 on C17 axial      2.00
4          C1-C2-C5-C6 -163°; C10-C11-N12-C13 -65°; C11-N12-C13-C14 -61°; N12-C13-C14-C15 90°; C13 on C14 equatorial; C18 on C17 axial     2.93
5          C1-C2-C5-C6 165°; C10-C11-N12-C13 -156°; C11-N12-C13-C14 152°; N12-C13-C14-C15 173°; C13 on C14 equatorial; C18 on C17 axial    3.19